Conformers, calculated (isolated molecules, atoms numbered as in the SMILES, hydrogens last, ±0.4 kJ/mol)

NC(=O)[C@@H]1C=CCC[C@H]1C1CC1

{"conformer": "1", "shape": "H13-N1-C2-O3 -4°; N1-C2-C4-C5 9°; C8-C9-C10-C11 -153°", "relative_energy_kj_per_mol": 0.0}
{"conformer": "2", "shape": "H13-N1-C2-O3 3°; N1-C2-C4-C5 -100°; C8-C9-C10-C11 -84°", "relative_energy_kj_per_mol": 2.1}
{"conformer": "3", "shape": "H13-N1-C2-O3 164°; N1-C2-C4-C5 53°; C8-C9-C10-C11 -152°", "relative_energy_kj_per_mol": 2.7}
{"conformer": "4", "shape": "H13-N1-C2-O3 171°; N1-C2-C4-C5 44°; C8-C9-C10-C11 -43°", "relative_energy_kj_per_mol": 8.8}
{"conformer": "5", "shape": "H13-N1-C2-O3 175°; N1-C2-C4-C5 -90°; C8-C9-C10-C11 -34°", "relative_energy_kj_per_mol": 10.3}

NC(=O)[C@@H]1C=CCC[C@H]1CF

{"conformer": "1", "shape": "H12-N1-C2-O3 173°; N1-C2-C4-C5 -82°; C8-C9-C10-F11 61°", "relative_energy_kj_per_mol": 0.0}
{"conformer": "2", "shape": "H12-N1-C2-O3 0°; N1-C2-C4-C5 35°; C8-C9-C10-F11 -61°", "relative_energy_kj_per_mol": 0.3}
{"conformer": "3", "shape": "H12-N1-C2-O3 -2°; N1-C2-C4-C5 12°; C8-C9-C10-F11 -54°", "relative_energy_kj_per_mol": 1.4}
{"conformer": "4", "shape": "H12-N1-C2-O3 -3°; N1-C2-C4-C5 3°; C8-C9-C10-F11 -176°", "relative_energy_kj_per_mol": 3.3}
{"conformer": "5", "shape": "H12-N1-C2-O3 -171°; N1-C2-C4-C5 -65°; C8-C9-C10-F11 -56°", "relative_energy_kj_per_mol": 7.8}